Computed bond dissociation enthalpies (gas phase, 298.15 K, from a machine-learned potential, ±0.018 eV):

**O=C(S)C[N+](=O)[O-]**

{"bond": "C-N", "radicals_formed": "[CH2]C(=O)S + O=[N+][O-]", "bond_dissociation_enthalpy_ev": 2.149}
{"bond": "C-S", "radicals_formed": "O=[C]C[N+](=O)[O-] + [SH]", "bond_dissociation_enthalpy_ev": 3.188}
{"bond": "C-C", "radicals_formed": "O=[C]S + [CH2][N+](=O)[O-]", "bond_dissociation_enthalpy_ev": 3.242}
{"bond": "S-H", "radicals_formed": "O=C([S])C[N+](=O)[O-] + [H]", "bond_dissociation_enthalpy_ev": 3.820}
{"bond": "C-H", "radicals_formed": "O=C(S)[CH][N+](=O)[O-] + [H]", "bond_dissociation_enthalpy_ev": 4.217}

**O=C(S)C[SiH3]**

{"bond": "C-S", "radicals_formed": "O=[C]C[SiH3] + [SH]", "bond_dissociation_enthalpy_ev": 3.179}
{"bond": "C-C", "radicals_formed": "O=[C]S + [CH2][SiH3]", "bond_dissociation_enthalpy_ev": 3.447}
{"bond": "C-Si", "radicals_formed": "[CH2]C(=O)S + [SiH3]", "bond_dissociation_enthalpy_ev": 3.561}
{"bond": "S-H", "radicals_formed": "O=C([S])C[SiH3] + [H]", "bond_dissociation_enthalpy_ev": 3.802}
{"bond": "Si-H", "radicals_formed": "O=C(S)C[SiH2] + [H]", "bond_dissociation_enthalpy_ev": 4.034}
{"bond": "C-H", "radicals_formed": "O=C(S)[CH][SiH3] + [H]", "bond_dissociation_enthalpy_ev": 4.090}